Computed positions (Å), relaxed molecules. Atoms in no particular order

atom x y z
C1 0.812 2.679 1.589
H2 1.026 1.544 3.343
F3 -1.170 1.148 -4.367
O4 1.515 -0.985 3.749
C5 -1.678 -0.142 -1.476
C6 -0.645 -0.023 -2.398
S7 1.429 -1.039 2.272
C8 -1.399 -0.049 -0.119
C9 -0.942 -0.076 -3.867
C10 0.191 0.248 1.797
H11 0.985 -3.337 2.174
C12 0.930 0.296 -0.609
H13 -2.202 -0.147 0.601
H14 0.509 2.727 0.553
H15 1.191 3.584 2.040
H16 0.204 -2.494 0.810
F17 -2.026 -0.811 -4.131
H18 -0.694 -0.027 2.379
F19 0.074 -0.594 -4.563
H20 1.942 0.471 -0.275
H21 1.458 0.283 -2.689
C22 0.410 -2.464 1.878
H23 -0.509 -2.406 2.460
C24 -0.098 0.173 0.330
C25 0.720 1.559 2.303
C26 0.660 0.196 -1.967
H27 -2.689 -0.313 -1.816

SMILES: C=C[C@@H](c1ccc(C(F)(F)F)cc1)[S@](C)=O


atom x y z
C1 0.266 -0.927 -0.884
C2 1.503 -3.098 -0.438
H3 -1.850 5.078 -0.001
H4 0.497 0.590 1.434
O5 0.444 -1.916 1.277
H6 -0.263 5.382 0.707
H7 0.111 -3.529 -2.100
C8 -0.921 3.388 0.846
C9 -0.710 2.201 0.881
C10 0.707 -1.944 0.083
C11 1.020 -3.847 -1.606
H12 -0.527 0.949 -1.329
H13 0.404 -1.161 -1.930
H14 2.089 -3.611 0.313
C15 -0.430 0.765 0.880
C16 -0.236 0.268 -0.540
C17 -1.188 4.822 0.824
H18 -1.662 5.136 1.752
H19 1.272 -4.896 -1.683
O20 2.117 -2.948 -1.716
H21 -1.144 -0.791 1.711
O22 -1.498 0.088 1.522

SMILES: CC#C[C@@H](O)/C=C\C(=O)[C@H]1CO1


atom x y z
O1 -1.757 -1.462 4.686
H2 -0.907 1.804 0.052
N3 -1.834 -1.822 3.525
H4 -1.401 -2.704 1.078
C5 0.064 1.393 -0.216
O6 -2.854 -1.956 2.872
C7 -0.613 -2.059 1.456
C8 1.470 1.571 -2.210
N9 -0.638 -2.161 2.914
H10 -0.552 1.280 -2.248
H11 2.240 0.869 -4.058
O12 2.478 1.650 -1.529
C13 -0.762 -0.656 0.953
C14 1.514 1.601 -3.717
N15 0.231 1.481 -1.656
H16 0.095 -1.672 3.411
H17 -1.704 -0.161 1.168
H18 0.841 2.015 0.227
H19 0.346 -2.476 1.151
H20 1.858 2.585 -4.031
H21 0.549 1.400 -4.176
C22 0.195 -0.014 0.283
H23 1.136 -0.508 0.060

SMILES: CC(=O)NC/C=C/CN[N+](=O)[O-]


atom x y z
C1 -0.195 0.043 -1.600
C2 0.493 1.650 2.553
F3 2.225 -3.410 -1.214
C4 0.263 -0.676 -0.393
C5 -1.321 -0.560 -2.397
C6 -1.552 0.694 -1.609
H7 0.592 -0.948 1.633
C8 2.008 -2.150 -0.880
F9 2.437 -1.370 -1.879
H10 -1.704 1.954 2.667
C11 -0.933 1.202 2.616
H12 1.236 1.037 3.040
C13 -0.166 1.079 1.320
H14 0.698 2.709 2.560
H15 -2.144 0.612 -0.710
F16 2.771 -1.866 0.179
H17 -1.151 0.287 3.146
H18 -1.656 1.624 -2.145
H19 -0.416 1.786 0.544
H20 -1.752 -1.475 -2.018
H21 0.580 0.528 -2.179
H22 -1.263 -0.490 -3.471
C23 0.250 -0.256 0.872
O24 0.700 -2.003 -0.632

SMILES: FC(F)(F)O/C(=C/C1CC1)C1CC1


atom x y z
H1 -1.990 -2.674 2.251
H2 0.316 1.503 -3.341
C3 1.334 -2.523 1.646
H4 -1.462 1.241 -0.133
H5 0.125 -3.776 2.908
H6 -1.988 -0.826 0.638
C7 0.132 -2.963 2.198
C8 0.150 -0.867 0.366
H9 -1.614 0.056 -1.437
H10 2.268 -1.126 0.294
H11 -1.553 2.898 -2.642
O12 0.264 0.149 -0.543
C13 0.801 3.256 -1.269
F14 0.148 3.805 -0.194
C15 -0.936 0.782 -0.977
H16 2.266 -2.993 1.927
C17 -1.055 -1.293 0.911
H18 1.706 2.783 -0.887
F19 1.188 4.294 -2.076
Si20 -0.396 2.100 -2.200
C21 -1.051 -2.344 1.828
C22 1.347 -1.480 0.734

SMILES: FC(F)[SiH2]COc1ccccc1


atom x y z
H1 2.810 -0.378 3.348
N2 -1.413 1.465 -2.583
C3 1.176 -1.213 2.305
C4 -0.393 -0.806 -0.877
H5 -0.697 1.849 -3.186
C6 0.079 0.617 -0.832
C7 -1.021 1.617 -1.171
O8 -1.074 -1.187 -1.984
H9 -1.900 1.413 -0.560
C10 -0.163 -1.708 0.094
C11 1.917 -0.972 3.539
H12 -2.266 1.970 -2.778
H13 1.308 -0.441 4.268
H14 -0.682 2.629 -0.937
H15 2.232 -1.914 3.985
H16 0.899 0.744 -1.547
H17 -1.310 -0.377 -2.477
C18 0.564 -1.419 1.281
H19 0.479 0.822 0.159
H20 -0.544 -2.710 -0.044

SMILES: CC#C/C=C(/O)CCN